Reaction enthalpies from bond strengths, computed (gas phase, 298.15 K, bond dissociation enthalpies in kJ/mol, machine-learned potential, ±2 kJ/mol):

CCC(C)CC(C)(C)C + BrBr (bromine) -> Br (hydrogen bromide) + CC(CCBr)CC(C)(C)C
Broken: H-C in CCC(C)CC(C)(C)C 422.0, Br-Br in BrBr (bromine) 192.5
Formed: H-Br in Br (hydrogen bromide) 364.7, C-Br in CC(CCBr)CC(C)(C)C 296.7
ΔH = 614.5 - 661.4 = -46.9 kJ/mol

OC1CCCC(Br)N1 + C (methane) -> CC1CCCC(Br)N1 + O (water)
Broken: C-O in OC1CCCC(Br)N1 395.4, C-H in C (methane) 438.0
Formed: C-C in CC1CCCC(Br)N1 357.3, O-H in O (water) 496.4
ΔH = 833.4 - 853.7 = -20.3 kJ/mol

C#Cc1cncc(O)n1 + CCl (chloromethane) -> CO (methanol) + C#Cc1cncc(Cl)n1
Broken: O-C in C#Cc1cncc(O)n1 478.1, C-Cl in CCl (chloromethane) 349.7
Formed: O-C in CO (methanol) 384.1, C-Cl in C#Cc1cncc(Cl)n1 384.5
ΔH = 827.8 - 768.6 = 59.2 kJ/mol